# Bonds broken and formed (calculated, isolated molecules, 298.15 K, bond dissociation enthalpies in kcal/mol, ±0.5 kcal/mol)

CCCC(C)(C)SC + chlorine (ClCl) -> CSC(C)(C)CC(C)Cl + hydrogen chloride (Cl); broken C-H in CCCC(C)(C)SC 98.1, Cl-Cl in chlorine (ClCl) 57.8; formed C-Cl in CSC(C)(C)CC(C)Cl 83.5, H-Cl in hydrogen chloride (Cl) 103.0; ΔH 155.9 - 186.5 = -30.6 kcal/mol